Computed proton affinities (gas phase, 298.15 K, machine-learned potential, ±0.5 kcal/mol):

**CC(=O)C(=O)CC1CCC1**

ion formed: atom, proton affinity (kcal/mol)
CC(=O)C(=[OH+])CC1CCC1: O, 194.8
CC(=[OH+])C(=O)CC1CCC1: O, 192.3

**CC(=O)C(=O)CC1CO1**

CC(=O)C(=O)CC1C[OH+]1: O, 202.2
CC(=[OH+])C(=O)CC1CO1: O, 201.7
CC(=O)C(=[OH+])CC1CO1: O, 192.6

**CC(=O)C(=O)CCCl**

CC(=[OH+])C(=O)CCCl: O, 189.6
CC(=O)C(=[OH+])CCCl: O, 187.6

**CC(=O)C(=O)CCF**

CC(=[OH+])C(=O)CCF: O, 190.1
CC(=O)C(=[OH+])CCF: O, 187.5

**CC(=O)C(=O)CCO**

CC(=[OH+])C(=O)CCO: O, 200.6
CC(=O)C(=[OH+])CCO: O, 196.9

**CC(=O)C(=O)Cc1ccc(Cl)cc1**

CC(=O)C(=[OH+])Cc1ccc(Cl)cc1: O, 192.9
CC(=[OH+])C(=O)Cc1ccc(Cl)cc1: O, 192.0

**CC(=O)C(=O)Cc1ccc([N+](=O)[O-])cc1**

CC(=[OH+])C(=O)Cc1ccc([N+](=O)[O-])cc1: O, 186.7
CC(=O)C(=[OH+])Cc1ccc([N+](=O)[O-])cc1: O, 186.7

**CC(=O)CC(=O)C(=O)CCCO**

CC(=[OH+])CC(=O)C(=O)CCCO: O, 211.3
CC(=O)CC(=O)C(=O)CCC[OH2+]: O, 209.1
CC(=O)CC(=[OH+])C(=O)CCCO: O, 207.9

**CC(=O)CC(=O)C(=O)CS**

CC(=O)CC(=O)C(=O)C[SH2+]: S, 193.3

**CC(=O)CC(=O)C(=O)C[N+](=O)[O-]**

CC(=[OH+])CC(=O)C(=O)C[N+](=O)[O-]: O, 198.4

**CC(=O)CCC(=O)C(=O)CC(F)(F)F**

CC(=[OH+])CCC(=O)C(=O)CC(F)(F)F: O, 201.8

**CC(=O)CCC(=O)C(=O)CCCO**

CC(=O)CCC(=O)C(=[OH+])CCCO: O, 216.0
CC(=[OH+])CCC(=O)C(=O)CCCO: O, 214.0